## Bond lengths and angles of Cc1cncc(C)c1O, calculated (isolated molecules, atoms numbered as in the SMILES, hydrogens last)

bond: length (Å)
C1-C2: 1.497
C2:C3: 1.389
C3:N4: 1.335
N4:C5: 1.332
C5:C6: 1.391
C6-C7: 1.500
C6:C8: 1.393
C8-O9: 1.360
C8:C2: 1.393

angle: value (degrees)
C1-C2-C3: 122.4
C1-C2-C8: 121.0
C3-C2-C8: 116.5
C2-C3-N4: 125.0
C3-N4-C5: 116.5
N4-C5-C6: 124.8
C5-C6-C7: 121.9
C5-C6-C8: 116.7
C7-C6-C8: 121.4
C6-C8-O9: 122.2
C6-C8-C2: 120.5
O9-C8-C2: 117.3